Calculated positions (Å) and forces (eV/Å, ±0.009), distorted molecules. Atoms in the order of the SMILES, hydrogens last

COOC[C@@H](O)CC(=O)O

Energy above the relaxed shape: 6.200 eV

20
positions, forces
C 0.042 2.533 -2.331 -4.998 2.685 2.402
O -0.307 1.329 -1.683 1.184 -0.224 -0.820
O -0.592 1.745 -0.379 -0.859 0.430 1.965
C 0.401 1.284 0.461 4.422 -1.290 2.346
C 0.632 -0.388 0.317 -3.523 5.785 13.912
O 1.564 -0.687 1.572 -1.216 2.730 -3.016
C -0.686 -0.967 0.878 -1.477 3.117 -5.099
C -0.624 -2.342 0.840 5.270 -12.961 0.962
O 0.577 -3.181 0.794 -5.481 5.523 -0.366
O -1.682 -3.196 1.076 0.455 -1.689 -1.304
H 0.425 2.297 -3.237 1.125 -0.561 -2.758
H 0.628 3.210 -1.724 0.660 -0.431 0.088
H -1.037 3.169 -2.397 2.792 -1.492 -0.429
H 1.554 1.858 0.429 -3.092 -1.526 -0.784
H 0.214 1.491 1.604 -0.600 -0.385 -2.397
H 0.995 -0.555 -0.510 3.448 -2.664 -8.231
H 1.614 -1.600 1.409 0.534 -2.442 0.112
H -1.042 -0.636 1.824 0.225 0.701 0.738
H -1.500 -0.634 0.059 1.180 -0.756 1.829
H -1.443 -4.322 0.886 -0.051 5.450 0.851

C#CCCC(=O)/C=C\C(F)F

Energy above the relaxed shape: 1.040 eV

19
positions, forces
C -2.426 2.206 -3.271 -0.078 0.057 -0.049
C -1.546 1.572 -2.747 0.079 -0.057 0.045
C -0.498 0.809 -2.073 0.002 0.031 0.013
C -0.761 0.711 -0.576 0.005 -0.020 0.013
C 0.307 -0.068 0.151 0.117 -0.071 -0.055
O 1.280 -0.515 -0.423 -0.052 0.029 0.007
C 0.076 -0.236 1.615 -0.147 0.019 0.344
C 0.767 -1.031 2.437 -1.074 -0.087 3.921
C 1.917 -1.914 2.074 -0.046 -0.070 0.552
F 3.044 -1.418 2.654 -0.008 -0.021 -0.062
F 1.697 -3.138 2.629 0.043 -0.003 -0.072
H -3.194 2.764 -3.746 0.018 -0.014 0.009
H 0.471 1.278 -2.244 -0.014 -0.009 0.000
H -0.433 -0.191 -2.500 -0.001 -0.004 -0.006
H -1.727 0.239 -0.380 -0.008 -0.004 0.001
H -0.823 1.705 -0.127 0.001 0.009 0.004
H -0.748 0.334 2.027 0.014 -0.001 -0.025
H 0.421 -1.090 3.801 1.204 0.164 -4.580
H 2.094 -2.031 1.013 -0.054 0.052 -0.061